Calculated conformers (gas phase, atoms numbered as in the SMILES, hydrogens last, from a machine-learned potential, ±0.1 kcal/mol)

C=CC/C(O)=C/c1ccc(C)cc1:

conformer  shape                                                                     relative energy (kcal/mol)
1          C1-C2-C3-C4 109°; C2-C3-C4-O5 -53°; C3-C4-O5-H19 16°; C4-C6-C7-C8 177°    0.00
2          C1-C2-C3-C4 117°; C2-C3-C4-O5 168°; C3-C4-O5-H19 172°; C4-C6-C7-C8 137°   0.12
3          C1-C2-C3-C4 -125°; C2-C3-C4-O5 -65°; C3-C4-O5-H19 172°; C4-C6-C7-C8 139°  0.31
4          C1-C2-C3-C4 -119°; C2-C3-C4-O5 67°; C3-C4-O5-H19 -172°; C4-C6-C7-C8 43°   0.63

C=CC/C(O)=C\c1ccc(C)cc1:

conformer  shape                                                                     relative energy (kcal/mol)
1          C1-C2-C3-C4 129°; C2-C3-C4-O5 71°; C3-C4-O5-H19 -176°; C4-C6-C7-C8 -141°  0.00
2          C1-C2-C3-C4 130°; C2-C3-C4-O5 73°; C3-C4-O5-H19 -177°; C4-C6-C7-C8 42°    0.00
3          C1-C2-C3-C4 7°; C2-C3-C4-O5 79°; C3-C4-O5-H19 -178°; C4-C6-C7-C8 38°      0.13
4          C1-C2-C3-C4 110°; C2-C3-C4-O5 -50°; C3-C4-O5-H19 17°; C4-C6-C7-C8 43°     0.28
5          C1-C2-C3-C4 10°; C2-C3-C4-O5 70°; C3-C4-O5-H19 -17°; C4-C6-C7-C8 -139°    0.63

CP(C)C[C@@](O)(C#N)c1ccc(C(F)(F)F)cc1:

conformer  shape                                                                                            relative energy (kcal/mol)
1          C1-P2-C4-C5 -98°; P2-C4-C5-O6 -56°; C4-C5-O6-H27 47°; C4-C5-C9-C10 97°; C11-C12-C13-F14 165°     0.00
2          C1-P2-C4-C5 159°; P2-C4-C5-O6 -55°; C4-C5-O6-H27 47°; C4-C5-C9-C10 95°; C11-C12-C13-F14 103°     0.00
3          C1-P2-C4-C5 -95°; P2-C4-C5-O6 178°; C4-C5-O6-H27 178°; C4-C5-C9-C10 77°; C11-C12-C13-F14 -50°    0.95
4          C1-P2-C4-C5 -162°; P2-C4-C5-O6 -175°; C4-C5-O6-H27 -176°; C4-C5-C9-C10 75°; C11-C12-C13-F14 70°  1.57
5          C1-P2-C4-C5 96°; P2-C4-C5-O6 68°; C4-C5-O6-H27 180°; C4-C5-C9-C10 93°; C11-C12-C13-F14 43°       1.73

NC[C@@H]1C[C@@](NN)(N(CO)C(=O)N[C@@]2(F)CC[C@@H](F)[C@H]2O)[C@@H]1Br:

conformer  shape                                                                                                                                                         relative energy (kcal/mol)
1          H24-N1-C2-C3 92°; N1-C2-C3-C4 49°; C4-C5-N6-N7 -173°; C5-N6-N7-H32 -78°; C4-C5-N8-C9 117°; hydrogen bond N6-H···N1 2.11 Å; hydrogen bond O21-H···O12 2.12 Å   0.00
2          H24-N1-C2-C3 173°; N1-C2-C3-C4 -68°; C4-C5-N6-N7 78°; C5-N6-N7-H32 87°; C4-C5-N8-C9 -31°; hydrogen bond O10-H···O12 2.24 Å; hydrogen bond O21-H···O12 2.01 Å  4.08
3          H24-N1-C2-C3 65°; N1-C2-C3-C4 45°; C4-C5-N6-N7 -174°; C5-N6-N7-H32 -76°; C4-C5-N8-C9 112°                                                                     4.84
4          H24-N1-C2-C3 75°; N1-C2-C3-C4 175°; C4-C5-N6-N7 73°; C5-N6-N7-H32 -20°; C4-C5-N8-C9 -15°; hydrogen bond O21-H···O12 1.87 Å                                    6.25
5          H24-N1-C2-C3 53°; N1-C2-C3-C4 27°; C4-C5-N6-N7 92°; C5-N6-N7-H32 -153°; C4-C5-N8-C9 166°; hydrogen bond N13-H···O10 2.11 Å                                    7.66